**Conformers (computed, isolated molecules, atoms numbered as in the SMILES, hydrogens last, ±0.4 kJ/mol)**

**O=C(CCCO)C[C@@H](O)Oc1ccccc1**

| conformer | shape | relative energy (kJ/mol) |
| --- | --- | --- |
| 1 | O1-C2-C3-C4 8°; C2-C3-C4-C5 82°; C3-C4-C5-O6 -50°; C4-C5-O6-H23 -46°; O1-C2-C7-C8 54°; hydrogen bond O6-H···O1 2.23 Å; hydrogen bond O9-H···O1 1.95 Å | 0.0 |
| 2 | O1-C2-C3-C4 114°; C2-C3-C4-C5 -65°; C3-C4-C5-O6 66°; C4-C5-O6-H23 -89°; O1-C2-C7-C8 56°; hydrogen bond O9-H···O1 1.96 Å | 4.9 |
| 3 | O1-C2-C3-C4 -22°; C2-C3-C4-C5 -80°; C3-C4-C5-O6 50°; C4-C5-O6-H23 56°; O1-C2-C7-C8 -20°; hydrogen bond O9-H···O1 1.99 Å | 10.6 |
| 4 | O1-C2-C3-C4 8°; C2-C3-C4-C5 72°; C3-C4-C5-O6 59°; C4-C5-O6-H23 -179°; O1-C2-C7-C8 -6°; hydrogen bond O9-H···O1 2.03 Å | 12.5 |
| 5 | O1-C2-C3-C4 -18°; C2-C3-C4-C5 -79°; C3-C4-C5-O6 50°; C4-C5-O6-H23 47°; O1-C2-C7-C8 -22°; hydrogen bond O6-H···O1 2.27 Å | 13.2 |

**OCOc1nnn[nH]1**

| conformer | shape | relative energy (kJ/mol) |
| --- | --- | --- |
| 1 | H9-O1-C2-O3 -75°; O1-C2-O3-C4 64°; C2-O3-C4-N5 -3°; hydrogen bond O1-H···N5 2.18 Å | 0.0 |
| 2 | H9-O1-C2-O3 -75°; O1-C2-O3-C4 179°; C2-O3-C4-N5 -2° | 18.1 |
| 3 | H9-O1-C2-O3 -71°; O1-C2-O3-C4 -67°; C2-O3-C4-N5 -153°; hydrogen bond N8-H···O1 2.25 Å | 21.8 |

**CC(C)[C@@H](CC=O)CS(C)(=O)=O**

| conformer | shape | relative energy (kJ/mol) |
| --- | --- | --- |
| 1 | C1-C2-C4-C5 -57°; C2-C4-C5-C6 -142°; C4-C5-C6-O7 24°; C2-C4-C8-S9 174°; C4-C8-S9-C10 -61° | 0.0 |
| 2 | C1-C2-C4-C5 62°; C2-C4-C5-C6 -180°; C4-C5-C6-O7 15°; C2-C4-C8-S9 -69°; C4-C8-S9-C10 -179° | 3.9 |
| 3 | C1-C2-C4-C5 -74°; C2-C4-C5-C6 -73°; C4-C5-C6-O7 -6°; C2-C4-C8-S9 154°; C4-C8-S9-C10 -69° | 4.1 |
| 4 | C1-C2-C4-C5 166°; C2-C4-C5-C6 63°; C4-C5-C6-O7 0°; C2-C4-C8-S9 169°; C4-C8-S9-C10 -170° | 4.4 |
| 5 | C1-C2-C4-C5 -75°; C2-C4-C5-C6 -72°; C4-C5-C6-O7 -2°; C2-C4-C8-S9 157°; C4-C8-S9-C10 -176° | 6.6 |

**N#C[C@@H](N)C(=O)OCC(=O)O**

| conformer | shape | relative energy (kJ/mol) |
| --- | --- | --- |
| 1 | C2-C3-N4-H13 -177°; C2-C3-C5-O6 -120°; C3-C5-O7-C8 174°; C5-O7-C8-C9 -73°; O7-C8-C9-O10 -2° | 0.0 |
| 2 | C2-C3-N4-H13 77°; C2-C3-C5-O6 -103°; C3-C5-O7-C8 -174°; C5-O7-C8-C9 74°; O7-C8-C9-O10 -1° | 3.0 |
| 3 | C2-C3-N4-H13 174°; C2-C3-C5-O6 -137°; C3-C5-O7-C8 -177°; C5-O7-C8-C9 72°; O7-C8-C9-O10 0° | 4.2 |
| 4 | C2-C3-N4-H13 75°; C2-C3-C5-O6 -103°; C3-C5-O7-C8 -178°; C5-O7-C8-C9 -73°; O7-C8-C9-O10 171° | 5.1 |
| 5 | C2-C3-N4-H13 -180°; C2-C3-C5-O6 -123°; C3-C5-O7-C8 178°; C5-O7-C8-C9 -71°; O7-C8-C9-O10 171° | 5.9 |

**CC(=O)Oc1ncccc1C(F)(F)F**

| conformer | shape | relative energy (kJ/mol) |
| --- | --- | --- |
| 1 | C1-C2-O4-C5 -178°; C2-O4-C5-N6 79°; C9-C10-C11-F12 115° | 0.0 |
| 2 | C1-C2-O4-C5 179°; C2-O4-C5-N6 106°; C9-C10-C11-F12 40° | 7.7 |
| 3 | C1-C2-O4-C5 26°; C2-O4-C5-N6 46°; C9-C10-C11-F12 -2° | 14.9 |

**C=NC(=O)CN(C)C**

| conformer | shape | relative energy (kJ/mol) |
| --- | --- | --- |
| 1 | C1-N2-C3-O4 -89°; N2-C3-C5-N6 -75°; C3-C5-N6-C7 -72° | 0.0 |
| 2 | C1-N2-C3-O4 87°; N2-C3-C5-N6 79°; C3-C5-N6-C7 -162° | 0.1 |
| 3 | C1-N2-C3-O4 48°; N2-C3-C5-N6 178°; C3-C5-N6-C7 168° | 1.4 |
| 4 | C1-N2-C3-O4 -2°; N2-C3-C5-N6 179°; C3-C5-N6-C7 66° | 5.1 |
| 5 | C1-N2-C3-O4 -58°; N2-C3-C5-N6 92°; C3-C5-N6-C7 62° | 5.2 |